Isomers (calculated, isolated molecules, 298.15 K):

C8H8ClN3 (±2 kJ/mol)

{"isomer": "C[C@H](N=[N+]=[N-])c1ccc(Cl)cc1", "relative_enthalpy_kj_per_mol": 202.7}
{"isomer": "Clc1ccc(N2CCN=N2)cc1", "relative_enthalpy_kj_per_mol": 199.2}
{"isomer": "Clc1ccc([C@H]2CN=NN2)cc1", "relative_enthalpy_kj_per_mol": 189.2}
{"isomer": "NCc1ccc2nc(Cl)[nH]c2c1", "relative_enthalpy_kj_per_mol": 25.5}
{"isomer": "NCc1nc2ccc(Cl)cc2[nH]1", "relative_enthalpy_kj_per_mol": 0.0}

C6H11NO4S (±0.9 kJ/mol)

{"isomer": "CS(=O)(=O)[C@H]1CC[C@@H]([N+](=O)[O-])C1", "relative_enthalpy_kj_per_mol": 7.5}
{"isomer": "CS(=O)(=O)[C@H]1CC[C@H]([N+](=O)[O-])C1", "relative_enthalpy_kj_per_mol": 0.0}

C11H11N3O5S (±1.3 kJ/mol)

{"isomer": "C#C[C@H]1C[C@H](OC(=O)c2nnns2)C[C@H](C(=O)O)CO1", "relative_enthalpy_kj_per_mol": 13.3}
{"isomer": "C#C[C@H]1C[C@H](OC(=O)c2nnns2)C[C@@H](C(=O)O)CO1", "relative_enthalpy_kj_per_mol": 8.8}
{"isomer": "C#C[C@H]1C[C@@H](OC(=O)c2nnns2)C[C@@H](C(=O)O)CO1", "relative_enthalpy_kj_per_mol": 8.8}
{"isomer": "C#C[C@H]1C[C@@H](OC(=O)c2nnns2)C[C@H](C(=O)O)CO1", "relative_enthalpy_kj_per_mol": 0.0}

C11H14O2 (±2 kJ/mol)

{"isomer": "COC[C@H]1O[C@@H]1Cc1ccccc1", "relative_enthalpy_kj_per_mol": 118.1}
{"isomer": "COC/C=C/c1ccc(OC)cc1", "relative_enthalpy_kj_per_mol": 101.9}
{"isomer": "CO[C@H](C=O)Cc1ccc(C)cc1", "relative_enthalpy_kj_per_mol": 26.4}
{"isomer": "CC(C)(C)c1c(O)cccc1C=O", "relative_enthalpy_kj_per_mol": 0.0}

C12H22 (±0.9 kJ/mol)

{"isomer": "CC(C)/C=C\\[C@H]1C[C@H]1C(C)(C)C", "relative_enthalpy_kj_per_mol": 15.9}
{"isomer": "CC(C)/C=C/[C@H]1C[C@H]1C(C)(C)C", "relative_enthalpy_kj_per_mol": 14.0}
{"isomer": "CC(C)/C=C\\[C@H]1C[C@@H]1C(C)(C)C", "relative_enthalpy_kj_per_mol": 3.8}
{"isomer": "CC(C)/C=C/[C@H]1C[C@@H]1C(C)(C)C", "relative_enthalpy_kj_per_mol": 0.0}

C8H10BrNO2 (±0.9 kJ/mol)

{"isomer": "O[C@@H](Br)[C@H](O)Cc1ccncc1", "relative_enthalpy_kj_per_mol": 5.2}
{"isomer": "O[C@H](Br)[C@H](O)Cc1ccncc1", "relative_enthalpy_kj_per_mol": 0.0}

C10H10N6O3S (±1.3 kJ/mol)

{"isomer": "O=Cc1nn([C@H](O)c2nccnn2)cc1SC/C=N\\O", "relative_enthalpy_kj_per_mol": 14.6}
{"isomer": "O=Cc1nn([C@H](O)c2nccnn2)cc1SC/C=N/O", "relative_enthalpy_kj_per_mol": 0.0}

C7H10O2 (±0.8 kJ/mol)

{"isomer": "C=C/C=C/[C@H](C=O)CO", "relative_enthalpy_kj_per_mol": 0.2}
{"isomer": "C=C/C=C\\[C@H](C=O)CO", "relative_enthalpy_kj_per_mol": 0.0}